Distorted molecules, calculated positions (Å), displacements from the relaxed shape (Å), forces (eV/Å, ±0.009) and work on the way back, half of force times distance (eV). Atoms in the order of the SMILES, hydrogens last

# F/C=C/C=C\C=C\CCl

Positions:
F1 0.79 4.41 -0.61
C2 0.33 3.52 0.43
C3 0.23 2.37 0.19
C4 -0.47 1.30 0.97
C5 -0.28 -0.06 0.91
C6 0.07 -0.80 0.05
C7 0.02 -2.24 0.02
C8 0.35 -2.95 -1.23
Cl9 -1.07 -3.96 -1.90
H10 0.12 4.11 1.22
H11 0.55 1.78 -0.94
H12 -0.46 1.89 2.10
H13 -0.91 -0.39 2.13
H14 0.36 -0.10 -1.02
H15 -0.47 -2.72 0.62
H16 0.70 -2.35 -2.03
H17 1.12 -3.61 -0.88

Displacements:
F1 0.04 0.04 0.00
C2 0.08 -0.04 0.11
C3 0.03 0.13 0.05
C4 -0.13 -0.06 -0.18
C5 0.16 -0.08 -0.15
C6 0.10 -0.01 0.12
C7 0.15 -0.11 0.10
C8 0.04 0.01 0.00
Cl9 0.01 -0.10 0.03
H10 0.21 0.03 0.02
H11 -0.03 -0.06 -0.15
H12 0.23 0.06 0.04
H13 -0.04 0.13 0.23
H14 -0.02 0.20 -0.08
H15 0.08 -0.06 -0.15
H16 -0.03 0.00 -0.01
H17 0.09 0.11 0.06

Forces:
F1 -0.27 -1.24 1.52
C2 2.44 12.06 -2.07
C3 -1.60 -16.49 -6.68
C4 3.09 4.27 3.90
C5 -7.87 10.23 16.48
C6 4.88 -10.73 -14.68
C7 4.15 8.72 -7.88
C8 -0.59 -0.79 0.52
Cl9 1.06 0.71 0.64
H10 -0.85 1.39 2.59
H11 -0.66 2.72 3.07
H12 -1.20 -2.38 -2.63
H13 2.14 -0.15 -3.72
H14 -0.43 -2.69 2.79
H15 -4.93 -5.00 7.31
H16 0.17 0.54 -0.54
H17 0.47 -1.19 -0.62

Work:
F1 0.03
C2 0.26
C3 1.26
C4 0.68
C5 2.27
C6 0.58
C7 0.56
C8 0.02
Cl9 0.02
H10 0.04
H11 0.30
H12 0.26
H13 0.48
H14 0.38
H15 0.60
H16 0.00
H17 0.06

Sum of the work: 7.81 eV. Energy above the relaxed shape: 7.87 eV

# [N-]=[N+]=NC(=O)CC(=O)OCCc1ccccc1

Positions:
N1 -2.56 -2.54 0.77
N2 -1.73 -2.04 1.31
N3 -0.71 -1.64 1.94
C4 -0.98 -0.32 2.53
O5 -2.01 0.23 2.44
C6 0.26 0.14 3.20
C7 1.45 0.31 2.30
O8 2.54 -0.04 2.50
O9 1.03 0.94 1.12
C10 2.03 1.03 0.16
C11 1.29 1.59 -1.10
C12 0.28 0.64 -1.59
C13 -1.04 0.74 -1.07
C14 -2.00 -0.15 -1.53
C15 -1.71 -1.17 -2.39
C16 -0.42 -1.31 -2.85
C17 0.60 -0.35 -2.44
H18 0.54 -0.57 3.96
H19 0.01 1.14 3.66
H20 2.82 1.75 0.47
H21 2.51 0.09 -0.03
H22 0.88 2.57 -0.88
H23 2.06 1.77 -1.88
H24 -1.29 1.56 -0.42
H25 -3.04 -0.04 -1.12
H26 -2.41 -1.87 -2.66
H27 -0.11 -2.08 -3.53
H28 1.60 -0.48 -2.80

Displacements:
N1 0.00 -0.01 0.02
N2 -0.02 0.01 0.00
N3 0.00 -0.04 0.03
C4 -0.02 0.02 0.03
O5 0.00 -0.02 0.00
C6 -0.01 -0.02 -0.03
C7 0.01 0.00 0.02
O8 -0.02 0.02 0.00
O9 -0.02 -0.01 -0.05
C10 -0.01 -0.05 0.02
C11 -0.04 -0.01 -0.01
C12 0.02 -0.02 -0.02
C13 0.01 -0.02 0.04
C14 0.02 0.00 -0.01
C15 -0.02 0.01 0.00
C16 -0.04 -0.02 0.01
C17 0.02 0.03 0.01
H18 -0.01 -0.01 -0.04
H19 -0.02 0.02 -0.01
H20 0.00 0.00 -0.02
H21 0.02 -0.01 0.01
H22 -0.01 0.00 -0.03
H23 -0.02 0.01 -0.01
H24 0.02 0.01 0.00
H25 -0.01 0.01 0.02
H26 0.03 0.02 0.04
H27 0.01 0.00 0.01
H28 0.00 -0.01 0.02

Forces:
N1 -1.28 -0.53 -0.89
N2 1.44 0.28 0.99
N3 -0.39 0.83 0.19
C4 1.87 -2.40 -1.13
O5 -1.90 1.29 0.10
C6 -0.21 1.82 1.26
C7 -2.61 0.88 -1.93
O8 1.99 -0.51 0.44
O9 -0.13 -0.94 2.56
C10 0.62 1.97 -1.76
C11 2.31 0.26 0.12
C12 -1.68 0.94 1.37
C13 0.63 -0.40 -1.32
C14 -1.64 1.37 1.92
C15 1.74 -0.10 -0.39
C16 1.98 1.84 0.62
C17 -2.01 -2.83 -1.39
H18 0.04 -0.07 0.24
H19 0.44 -1.11 -0.37
H20 -0.51 -0.41 -0.04
H21 -0.02 -0.52 -0.09
H22 -0.19 0.07 0.25
H23 -0.38 -0.19 0.43
H24 -0.09 0.06 0.28
H25 0.96 -0.15 -0.47
H26 -1.46 -1.15 -0.54
H27 -0.14 -0.35 -0.18
H28 0.62 0.04 -0.27

Work:
N1 0.01
N2 0.01
N3 0.01
C4 0.06
O5 0.01
C6 0.04
C7 0.03
O8 0.03
O9 0.06
C10 0.07
C11 0.05
C12 0.04
C13 0.02
C14 0.03
C15 0.02
C16 0.05
C17 0.07
H18 0.00
H19 0.01
H20 0.00
H21 0.00
H22 0.00
H23 0.00
H24 0.00
H25 0.01
H26 0.04
H27 0.00
H28 0.00

Sum of the work: 0.68 eV. Energy above the relaxed shape: 0.65 eV